Computed geometry and vibrations (gas phase, Å, at the energy minimum)

**CC/C(CN)=N/O, C4H10N2O**

17
CC/C(CN)=N/O
H -2.059 -0.507 -0.600
H 2.237 -0.279 0.986
H 0.009 1.340 -1.897
H 0.064 -1.848 -0.165
C -1.365 0.336 -0.557
H 0.370 -1.618 1.550
C 0.454 -1.147 0.572
N -0.324 1.015 1.453
H 0.560 1.421 3.045
H 1.986 -0.483 -0.605
H -1.944 1.230 -0.335
N 1.873 -0.925 0.298
C -0.657 0.478 -1.903
H -1.380 0.612 -2.706
H -0.064 -0.407 -2.138
C -0.398 0.100 0.562
O 0.638 0.684 2.437

Harmonic vibrations (cm^-1): 83, 109, 187, 226, 256, 297, 346, 357, 395, 426, 590, 636, 789, 815, 886, 931, 944, 999, 1079, 1090, 1118, 1172, 1264, 1300, 1346, 1374, 1388, 1414, 1423, 1486, 1492, 1510, 1516, 1665, 1704, 3036, 3040, 3064, 3100, 3113, 3120, 3125, 3505, 3590, 3854
Zero-point energy: 4.040 eV
Entropy at 298.15 K (vibrations below 60 cm^-1 counted as 60): 369.7 J/(mol K)
Rotational constants (GHz): 3.486, 2.062, 1.497

**CC/C(CN)=N\O, C4H10N2O**

17
CC/C(CN)=N\O
H 1.220 1.446 -0.617
H 1.648 -0.926 -1.349
C -0.275 0.223 0.248
H -0.308 1.431 -1.498
O -2.091 -0.087 -0.993
C 0.940 -0.287 -1.876
H 0.805 1.139 1.817
H -0.380 -1.465 2.392
H -2.964 -0.446 -0.822
N -1.469 -0.230 0.266
H 0.125 -0.907 -2.240
C 0.401 0.809 -0.955
H 1.453 0.149 -2.731
H 1.456 -0.388 1.295
N -0.106 -0.529 2.659
H -0.974 -0.056 2.876
C 0.519 0.125 1.527

Harmonic vibrations (cm^-1): 74, 103, 180, 207, 223, 252, 305, 340, 409, 448, 587, 642, 776, 818, 893, 927, 981, 999, 1070, 1092, 1149, 1193, 1233, 1293, 1358, 1381, 1398, 1411, 1413, 1481, 1494, 1508, 1517, 1678, 1718, 3026, 3044, 3053, 3062, 3106, 3122, 3139, 3505, 3579, 3848
Zero-point energy: 4.032 eV
Entropy at 298.15 K (vibrations below 60 cm^-1 counted as 60): 375.4 J/(mol K)
Rotational constants (GHz): 3.450, 1.972, 1.400

**CC/C(COC(F)(F)F)=N/O, C5H8F3NO2**

19
CC/C(COC(F)(F)F)=N/O
C 1.937 1.125 -0.252
H -1.604 -1.223 0.015
H 2.709 0.362 -0.164
F -2.084 2.041 1.977
H 0.130 1.486 -1.373
N 0.511 -1.621 -1.575
H 1.491 1.280 0.728
H 0.137 -3.446 -1.656
F -1.172 0.293 2.845
C -0.711 -0.660 0.280
C 0.885 0.706 -1.278
F -2.960 0.095 1.676
O -1.069 0.678 0.656
H -0.219 -1.164 1.114
H 2.411 2.057 -0.556
H 1.344 0.555 -2.253
C -1.808 0.768 1.767
O -0.145 -2.754 -1.054
C 0.218 -0.579 -0.896

Harmonic vibrations (cm^-1): 15, 46, 90, 113, 137, 175, 202, 253, 270, 358, 418, 434, 441, 462, 540, 592, 627, 644, 690, 799, 819, 906, 953, 995, 1016, 1092, 1108, 1114, 1195, 1259, 1275, 1280, 1309, 1328, 1352, 1402, 1414, 1426, 1488, 1502, 1509, 1517, 1713, 3047, 3064, 3068, 3114, 3124, 3128, 3135, 3851
Zero-point energy: 3.832 eV
Entropy at 298.15 K (vibrations below 60 cm^-1 counted as 60): 445.3 J/(mol K)
Rotational constants (GHz): 1.629, 0.653, 0.527

**CC/C(COC)=N\O, C5H11NO2**

19
CC/C(COC)=N\O
H -1.117 -0.758 3.053
H -2.381 1.505 0.723
H -0.677 -0.805 -1.790
H 3.276 -0.943 -1.121
O -0.940 -0.117 2.362
C -0.312 -0.258 0.238
H -2.128 1.381 -1.020
H 2.287 -0.718 0.339
C -1.716 1.779 -0.093
O 1.305 -0.744 -1.496
H -1.699 2.865 -0.175
C -0.309 1.237 0.160
H -0.064 -2.121 -0.761
H 2.278 -2.280 -0.502
C 0.023 -1.055 -0.992
H 0.361 1.530 -0.649
H 0.081 1.643 1.091
C 2.335 -1.196 -0.642
N -0.604 -0.945 1.276

Harmonic vibrations (cm^-1): 46, 71, 96, 157, 212, 219, 252, 323, 333, 408, 422, 473, 585, 712, 783, 813, 944, 948, 998, 1030, 1093, 1106, 1146, 1187, 1226, 1261, 1300, 1310, 1368, 1379, 1411, 1421, 1478, 1492, 1498, 1500, 1508, 1516, 1516, 1712, 3005, 3027, 3044, 3065, 3067, 3092, 3110, 3124, 3138, 3145, 3847
Zero-point energy: 4.458 eV
Entropy at 298.15 K (vibrations below 60 cm^-1 counted as 60): 403.8 J/(mol K)
Rotational constants (GHz): 2.860, 1.378, 1.089